**Conformers (computed, isolated molecules, atoms numbered as in the SMILES, hydrogens last, ±0.004 eV)**

CC[C@@H]1COC[C@@H]1[C@H](N)CO[C@@H]1SCC[C@H]2c3ncncc3[C@@H]12

| conformer | shape | relative energy (eV) |
| --- | --- | --- |
| 1 | C1-C2-C3-C4 -70°; C6-C7-C8-N9 -177°; C7-C8-N9-H36 177°; C7-C8-C10-O11 59°; C8-C10-O11-C12 168° | 0.000 |
| 2 | C1-C2-C3-C4 -173°; C6-C7-C8-N9 70°; C7-C8-N9-H36 66°; C7-C8-C10-O11 180°; C8-C10-O11-C12 81° | 0.047 |
| 3 | C1-C2-C3-C4 47°; C6-C7-C8-N9 78°; C7-C8-N9-H36 -179°; C7-C8-C10-O11 -170°; C8-C10-O11-C12 176° | 0.061 |
| 4 | C1-C2-C3-C4 -171°; C6-C7-C8-N9 76°; C7-C8-N9-H36 -78°; C7-C8-C10-O11 77°; C8-C10-O11-C12 -160° | 0.067 |
| 5 | C1-C2-C3-C4 -72°; C6-C7-C8-N9 -175°; C7-C8-N9-H36 -57°; C7-C8-C10-O11 -71°; C8-C10-O11-C12 -95° | 0.104 |

C[C@@H]1CCC[C@H](O)N1

| conformer | shape | relative energy (eV) |
| --- | --- | --- |
| 1 | C5-C6-O7-H20 -68°; C1 on C2 equatorial; O7 on C6 equatorial | 0.000 |
| 2 | C5-C6-O7-H20 70°; C1 on C2 equatorial; O7 on C6 equatorial | 0.126 |
| 3 | C5-C6-O7-H20 42°; C1 on C2 equatorial; O7 on C6 equatorial | 0.179 |
| 4 | C5-C6-O7-H20 -172° | 0.289 |

O=C(NS)NOc1ccccc1

| conformer | shape | relative energy (eV) |
| --- | --- | --- |
| 1 | O1-C2-N3-S4 -4°; C2-N3-S4-H14 80°; O1-C2-N5-O6 -159°; C2-N5-O6-C7 -119°; N5-O6-C7-C8 8° | 0.000 |
| 2 | O1-C2-N3-S4 3°; C2-N3-S4-H14 -79°; O1-C2-N5-O6 159°; C2-N5-O6-C7 120°; N5-O6-C7-C8 -1° | 0.001 |
| 3 | O1-C2-N3-S4 175°; C2-N3-S4-H14 87°; O1-C2-N5-O6 -26°; C2-N5-O6-C7 101°; N5-O6-C7-C8 -4° | 0.079 |